Deprotonation enthalpies of CN(C)C1CCN(N)C1 (calculated, isolated molecules, 298.15 K, ±2 kJ/mol):

ion formed: atom; deprotonation enthalpy (kJ/mol)
- CN(C)C1CCN([NH-])C1: N; 1633.0